**Reaction enthalpies from bond strengths, computed (isolated molecules, 298.15 K, bond dissociation enthalpies in kJ/mol, ±2 kJ/mol)**

NC(CC1CC1)C[N+](=O)[O-] + Cl → NC(CCl)C[N+](=O)[O-] + C1CC1; broken C-C in NC(CC1CC1)C[N+](=O)[O-] 417.9, Cl-H in Cl 431.1; formed C-Cl in NC(CCl)C[N+](=O)[O-] 359.2, C-H in C1CC1 454.7; ΔH 849.0 - 813.9 = 35.1 kJ/mol